**Bond strengths (computed, gas phase, 298.15 K, from a machine-learned potential, ±2 kJ/mol)**

CCCc1cccc(-c2ccccc2)c1:

bond: radicals formed, bond dissociation enthalpy (kJ/mol)
C-C: [CH3] (methyl radical) + [CH2]Cc1cccc(-c2ccccc2)c1, 376.8
C-C: [CH2]C (ethyl radical) + [CH2]c1cccc(-c2ccccc2)c1, 322.1
C-C: [CH2]CC + [c]1cccc(-c2ccccc2)c1, 430.3
C-C: CCCc1c[c]ccc1 + [c]1ccccc1 (phenyl radical), 493.1
C-H: [CH2]CCc1cccc(-c2ccccc2)c1 + [H] (hydrogen atom), 424.5
C-H: C[CH]Cc1cccc(-c2ccccc2)c1 + [H] (hydrogen atom), 414.4
C-H: CC[CH]c1cccc(-c2ccccc2)c1 + [H] (hydrogen atom), 368.4
C-H: CCCc1[c]ccc(-c2ccccc2)c1 + [H] (hydrogen atom), 471.8
C-H: CCCc1c[c]cc(-c2ccccc2)c1 + [H] (hydrogen atom), 470.3
C-H: CCCc1cc[c]c(-c2ccccc2)c1 + [H] (hydrogen atom), 471.9
C-H: CCCc1cccc(-c2[c]cccc2)c1 + [H] (hydrogen atom), 470.7
C-H: CCCc1cccc(-c2c[c]ccc2)c1 + [H] (hydrogen atom), 470.8
C-H: CCCc1cccc(-c2cc[c]cc2)c1 + [H] (hydrogen atom), 472.4
C-H: CCCc1[c]c(-c2ccccc2)ccc1 + [H] (hydrogen atom), 470.1

CCCc1cccc(C(=O)OC)c1:

C-C: [CH3] (methyl radical) + [CH2]Cc1cccc(C(=O)OC)c1, 376.9
C-C: [CH2]C (ethyl radical) + [CH2]c1cccc(C(=O)OC)c1, 323.3
C-C: [CH2]CC + COC(=O)c1c[c]ccc1, 432.1
C-C: CCCc1c[c]ccc1 + CO[C]=O, 451.1
C-O: CCCc1cccc([C]=O)c1 + C[O] (methoxy radical), 420.1
C-O: CCCc1cccc(C([O])=O)c1 + [CH3] (methyl radical), 365.3
C-H: [CH2]CCc1cccc(C(=O)OC)c1 + [H] (hydrogen atom), 425.2
C-H: C[CH]Cc1cccc(C(=O)OC)c1 + [H] (hydrogen atom), 414.6
C-H: CC[CH]c1cccc(C(=O)OC)c1 + [H] (hydrogen atom), 369.4
C-H: CCCc1[c]ccc(C(=O)OC)c1 + [H] (hydrogen atom), 471.2
C-H: CCCc1c[c]cc(C(=O)OC)c1 + [H] (hydrogen atom), 471.8
C-H: CCCc1cc[c]c(C(=O)OC)c1 + [H] (hydrogen atom), 476.6
C-H: [CH2]OC(=O)c1cccc(CCC)c1 + [H] (hydrogen atom), 414.5
C-H: CCCc1[c]c(C(=O)OC)ccc1 + [H] (hydrogen atom), 475.0

CCCc1cccc(C(C)C)c1:

C-C: [CH3] (methyl radical) + [CH2]Cc1cccc(C(C)C)c1, 376.9
C-C: [CH2]C (ethyl radical) + [CH2]c1cccc(C(C)C)c1, 321.2
C-C: [CH2]CC + CC(C)c1c[c]ccc1, 429.1
C-C: CCCc1c[c]ccc1 + C[CH]C (isopropyl radical), 420.7
C-C: C[CH]c1cccc(CCC)c1 + [CH3] (methyl radical), 320.4
C-H: [CH2]CCc1cccc(C(C)C)c1 + [H] (hydrogen atom), 424.5
C-H: C[CH]Cc1cccc(C(C)C)c1 + [H] (hydrogen atom), 414.0
C-H: CC[CH]c1cccc(C(C)C)c1 + [H] (hydrogen atom), 368.2
C-H: CCCc1[c]ccc(C(C)C)c1 + [H] (hydrogen atom), 471.4
C-H: CCCc1c[c]cc(C(C)C)c1 + [H] (hydrogen atom), 469.7
C-H: CCCc1cc[c]c(C(C)C)c1 + [H] (hydrogen atom), 469.8
C-H: CCCc1cccc([C](C)C)c1 + [H] (hydrogen atom), 364.0
C-H: [CH2]C(C)c1cccc(CCC)c1 + [H] (hydrogen atom), 424.7
C-H: CCCc1[c]c(C(C)C)ccc1 + [H] (hydrogen atom), 467.8

CCCc1cccc(C(N)=O)c1:

C-C: [CH3] (methyl radical) + [CH2]Cc1cccc(C(N)=O)c1, 377.3
C-C: [CH2]C (ethyl radical) + [CH2]c1cccc(C(N)=O)c1, 323.1
C-C: [CH2]CC + NC(=O)c1c[c]ccc1, 432.0
C-C: CCCc1c[c]ccc1 + N[C]=O, 420.7
C-N: CCCc1cccc([C]=O)c1 + [NH2] (amino radical), 409.4
C-H: [CH2]CCc1cccc(C(N)=O)c1 + [H] (hydrogen atom), 425.1
C-H: C[CH]Cc1cccc(C(N)=O)c1 + [H] (hydrogen atom), 415.0
C-H: CC[CH]c1cccc(C(N)=O)c1 + [H] (hydrogen atom), 369.2
C-H: CCCc1[c]ccc(C(N)=O)c1 + [H] (hydrogen atom), 471.7
C-H: CCCc1c[c]cc(C(N)=O)c1 + [H] (hydrogen atom), 471.4
C-H: CCCc1cc[c]c(C(N)=O)c1 + [H] (hydrogen atom), 464.6
N-H: CCCc1cccc(C([NH])=O)c1 + [H] (hydrogen atom), 461.7
C-H: CCCc1[c]c(C(N)=O)ccc1 + [H] (hydrogen atom), 463.3